# Effects of one substituent, computed (gas phase, 298.15 K, machine-learned potential, ±2 kJ/mol)

## Bond dissociation enthalpy

substituent	molecule	product	bond dissociation enthalpy (kJ/mol)
isopropyl	CCc1cccc(C(=O)CC(C)C)c1	CCc1[c]ccc(C(=O)CC(C)C)c1 + [H]	471.2
methylthio	CCc1cccc(C(=O)CSC)c1	CCc1[c]ccc(C(=O)CSC)c1 + [H]	471.3
methyl	CCC(=O)c1cccc(CC)c1	CCC(=O)c1cc[c]c(CC)c1 + [H]	471.4
hydroxy	CCc1cccc(C(=O)CO)c1	CCc1[c]ccc(C(=O)CO)c1 + [H]	471.7
nitro	CCc1cccc(C(=O)C[N+](=O)[O-])c1	CCc1[c]ccc(C(=O)C[N+](=O)[O-])c1 + [H]	472.3

## Deprotonation enthalpy

substituent	molecule	product	deprotonation enthalpy (kJ/mol)
formyl	COC(=O)CC(=O)OC(=O)CC=O	COC(=O)[CH-]C(=O)OC(=O)CC=O	1370.2
methylthio	COC(=O)CC(=O)OC(=O)CSC	COC(=O)[CH-]C(=O)OC(=O)CSC	1389.2
methoxy	COCC(=O)OC(=O)CC(=O)OC	COCC(=O)OC(=O)[CH-]C(=O)OC	1391.6
ethyl	CCCC(=O)OC(=O)CC(=O)OC	CCCC(=O)OC(=O)[CH-]C(=O)OC	1399.8
H	COC(=O)CC(=O)OC(C)=O	COC(=O)[CH-]C(=O)OC(C)=O	1401.9

## Proton affinity

substituent	molecule	product	proton affinity (kJ/mol)
bromo	NC(C(=O)NCBr)c1ccccc1	[NH3+]C(C(=O)NCBr)c1ccccc1	931.4
isopropyl	CC(C)CNC(=O)C(N)c1ccccc1	CC(C)CNC(=O)C([NH3+])c1ccccc1	954.6
ethyl	CCCNC(=O)C(N)c1ccccc1	CCCNC(=O)C([NH3+])c1ccccc1	955.4
aminomethyl	NCCNC(=O)C(N)c1ccccc1	NCCNC(=O)C([NH3+])c1ccccc1	969.4
acetamido	CC(=O)NCNC(=O)C(N)c1ccccc1	CC(=O)NCNC(=O)C([NH3+])c1ccccc1	973.1